Relaxed molecules, calculated positions (Å). Atoms in no particular order

Positions:
C1 0.150 -0.135 -2.290
H2 -0.162 0.807 -2.728
O3 -2.055 -1.915 0.952
C4 -0.192 0.657 0.039
H5 -0.822 -3.208 2.348
H6 0.578 3.427 2.643
H7 0.985 -1.819 -0.132
C8 1.120 1.080 0.258
O9 -0.207 -2.973 1.642
C10 -0.486 -0.446 -0.963
C11 -1.220 1.244 0.772
H12 -2.237 0.908 0.619
C13 -0.946 2.238 1.706
C14 -0.068 -1.805 -0.409
C15 0.363 2.653 1.919
H16 1.410 -1.819 -2.548
H17 -1.569 -0.469 -1.106
H18 -1.755 2.685 2.268
H19 1.444 -0.555 -3.888
C20 1.047 -0.878 -2.937
C21 -0.900 -2.203 0.779
H22 -0.218 -2.582 -1.163
H23 2.417 2.392 1.350
H24 1.926 0.640 -0.316
C25 1.397 2.071 1.192

Bonds of each atom but hydrogen, with their lengths:
C1: H2 1.085, C10 1.504, C20 1.332
O3: C21 1.203
C4: C8 1.396, C10 1.519, C11 1.392
C8: C4 1.396, H24 1.083, C25 1.390
O9: H5 0.965, C21 1.348
C10: C1 1.504, C4 1.519, C14 1.526, H17 1.093
C11: C4 1.392, H12 1.082, C13 1.391
C13: C11 1.391, C15 1.390, H18 1.082
C14: H7 1.089, C10 1.526, C21 1.504, H22 1.093
C15: H6 1.081, C13 1.390, C25 1.392
C20: C1 1.332, H16 1.081, H19 1.080
C21: O3 1.203, O9 1.348, C14 1.504
C25: C8 1.390, C15 1.392, H23 1.081

Double bonds: C1=C20, O3=C21
Aromatic bonds: C4:C8, C4:C11, C8:C25, C11:C13, C13:C15, C15:C25

C10 [C@@H]: H17, C14, C4 clockwise seen from C1

SMILES: C=C[C@@H](CC(=O)O)c1ccccc1

Atoms in the order of the SMILES: C20, C1, C10, C14, C21, O3, O9, C4, C8, C25, C15, C13, C11


Positions:
H1 -0.806 1.610 0.695
H2 -1.061 -1.413 1.125
N3 1.265 -0.411 -0.838
C4 -0.374 0.608 0.721
H5 0.395 0.607 1.492
C6 -0.476 0.895 -1.814
C7 -1.466 -0.403 1.075
H8 -0.398 1.983 -1.794
H9 -2.257 -0.402 0.325
C10 1.960 -0.982 0.309
H11 2.668 -1.725 -0.048
H12 1.288 -1.463 1.022
H13 2.524 -0.212 0.840
H14 -1.917 -0.169 2.037
H15 -1.539 0.650 -1.787
C16 0.233 0.306 -0.629
H17 -0.039 0.519 -2.733

Bonds of each atom but hydrogen, with their lengths:
N3: C10 1.458, C16 1.274
C4: H1 1.091, H5 1.089, C7 1.530, C16 1.511
C6: H8 1.091, H15 1.091, C16 1.501, H17 1.085
C7: H2 1.089, C4 1.530, H9 1.090, H14 1.088
C10: N3 1.458, H11 1.087, H12 1.091, H13 1.092
C16: N3 1.274, C4 1.511, C6 1.501

Double bond: N3=C16

C16=N3 Z: C4 and C10 on the same side

SMILES: CC/C(C)=N\C

Atoms in the order of the SMILES: C7, C4, C16, C6, N3, C10